Calculated geometry (isolated molecules, Å, at the energy minimum)

29
C12H14N2O
H -4.90 3.71 1.34
C -1.59 1.50 -0.61
H 2.62 -0.92 0.82
H -3.36 2.42 2.69
C -3.45 2.54 0.54
H 1.65 -2.45 -1.66
N -4.68 3.19 0.51
C -1.00 1.12 0.60
H -3.23 2.47 -1.59
C -2.87 2.17 1.76
C 0.26 0.38 0.68
O 4.12 -3.03 0.45
H 1.86 -4.66 -1.00
C -1.66 1.47 1.77
C 0.93 -0.18 -0.34
C 2.21 -0.89 -0.18
H -4.83 3.74 -0.32
H 4.25 -0.92 -1.02
H -1.11 1.26 -1.55
H -1.23 1.20 2.73
N 2.73 -4.51 -0.53
H 3.12 -5.26 0.01
H 2.94 -0.39 -2.21
C 3.20 -0.91 -1.30
H 0.54 -0.11 -1.35
C 3.17 -3.25 -0.28
C -2.79 2.19 -0.64
H 0.68 0.28 1.68
C 2.44 -2.16 -0.98

Structure: NC(=O)[C@@H]1C[C@H]1/C=C/c1ccc(N)cc1

20
C7H10O2S
C -1.01 -0.32 1.19
S -0.75 0.74 2.57
H -2.19 1.26 0.30
C -1.62 0.38 -0.00
O -0.69 -1.49 1.18
H 2.52 -0.56 -1.66
H -0.64 -1.28 3.86
H 0.15 -1.23 -1.21
C -0.55 0.83 -0.99
C 0.03 -0.44 3.68
H 0.91 -0.89 -3.58
H 0.44 0.88 -3.45
O -0.45 2.00 -1.29
H 0.23 0.09 4.60
H 0.96 -0.80 3.24
H 2.01 1.20 -1.58
H -2.28 -0.34 -0.50
C 0.81 -0.01 -2.97
C 1.76 0.19 -1.84
C 0.33 -0.22 -1.55

Structure: CSC(=O)CC(=O)C1CC1

16
C5H9NO
H 1.00 -3.14 1.23
H -0.68 -2.42 1.48
C 0.71 -1.20 0.47
H 1.72 -1.12 0.09
C 0.34 1.11 1.15
C 0.32 -2.31 1.10
N -1.14 1.54 -1.38
C -0.21 0.43 -1.21
H -0.72 2.39 -1.05
H -1.18 -0.23 0.59
C -0.17 0.00 0.25
H 0.26 0.91 2.23
H -0.56 -0.42 -1.80
H -1.34 1.67 -2.37
O 0.84 2.14 0.74
H 0.81 0.66 -1.53

Structure: C=C[C@@H](C=O)CN

32
C15H11N5O
C 2.58 1.22 -0.63
H -1.98 -3.50 -0.98
C 3.53 0.83 -1.59
C 2.19 2.55 -0.34
C 0.98 0.51 1.07
O -0.38 -0.04 2.97
H 0.01 -3.21 0.51
H 4.05 1.56 -2.19
C 1.26 2.75 0.63
C -2.57 -1.52 -0.50
C -0.73 -2.45 0.36
H 0.94 3.75 0.90
N -1.80 -2.66 -0.48
H 0.93 -1.35 2.11
N 2.28 -1.14 -0.09
C 1.97 0.18 0.09
N 3.16 -1.48 -0.98
N -4.32 -0.03 -1.08
C -0.79 -1.19 0.89
H -0.38 0.92 2.85
N 0.66 1.75 1.33
H -4.25 1.84 -0.21
C -2.58 0.68 0.46
C -3.74 0.89 -0.27
C -3.74 -1.22 -1.19
C 3.77 -0.51 -1.72
H -2.18 1.46 1.08
C 0.22 -0.57 1.82
C -1.96 -0.57 0.34
H 2.63 3.38 -0.87
H -4.22 -1.94 -1.85
H 4.48 -0.89 -2.44

Structure: O[C@@H](c1c[nH]c2cnccc12)c1nccc2ccnnc12